Calculated positions (bohr) and forces (hartree/bohr, ±0.00018), distorted molecules. Atoms in the order of the SMILES, hydrogens last

COC(=O)/C=N\Cc1ccc(OC)cc1

Energy above the relaxed shape: 0.0095 hartree

C1: at (8.359, 3.428, 3.543); force (0.0000, -0.0004, -0.0003)
O2: at (6.737, 4.418, 1.615); force (-0.0001, -0.0002, -0.0001)
C3: at (4.393, 3.457, 1.620); force (-0.0003, -0.0005, 0.0010)
O4: at (3.678, 1.874, 3.096); force (0.0004, 0.0007, -0.0007)
C5: at (2.906, 4.645, -0.491); force (0.0010, 0.0003, -0.0004)
N6: at (0.529, 4.724, -0.776); force (-0.0010, -0.0001, 0.0004)
C7: at (-1.209, 3.577, 1.045); force (-0.0004, 0.0003, -0.0009)
C8: at (-2.221, 1.153, -0.052); force (-0.0002, -0.0001, -0.0003)
C9: at (-4.030, 1.208, -1.979); force (0.0005, 0.0005, 0.0006)
C10: at (-4.942, -1.000, -3.030); force (-0.0007, -0.0008, -0.0003)
C11: at (-4.057, -3.334, -2.167); force (0.0020, -0.0072, 0.0016)
O12: at (-5.081, -5.400, -3.303); force (-0.0075, -0.0117, -0.0085)
C13: at (-4.285, -7.896, -2.577); force (0.0644, 0.0778, 0.0692)
C14: at (-2.251, -3.424, -0.261); force (-0.0003, -0.0003, 0.0000)
C15: at (-1.344, -1.174, 0.777); force (-0.0003, -0.0002, -0.0003)
H16: at (10.159, 4.367, 3.282); force (0.0001, 0.0000, -0.0001)
H17: at (7.585, 3.839, 5.399); force (-0.0001, 0.0000, 0.0003)
H18: at (8.555, 1.395, 3.328); force (0.0000, 0.0003, 0.0000)
H19: at (4.074, 5.554, -1.913); force (-0.0001, -0.0001, 0.0002)
H20: at (-0.352, 3.221, 2.877); force (0.0003, -0.0001, 0.0005)
H21: at (-2.755, 4.921, 1.264); force (0.0003, -0.0001, 0.0001)
H22: at (-4.720, 3.011, -2.655); force (0.0000, -0.0002, -0.0001)
H23: at (-6.348, -0.974, -4.510); force (0.0000, 0.0000, -0.0001)
H24: at (-4.599, -8.084, -0.486); force (-0.0020, -0.0055, -0.0187)
H25: at (-2.177, -7.990, -2.821); force (-0.0189, -0.0061, -0.0028)
H26: at (-5.221, -9.174, -3.599); force (-0.0373, -0.0460, -0.0406)
H27: at (-1.541, -5.204, 0.436); force (0.0000, -0.0003, -0.0001)
H28: at (0.071, -1.243, 2.248); force (0.0005, 0.0000, 0.0003)

C/C(=C/[S@](C)=O)[S@](C)=O

Energy above the relaxed shape: 0.0196 hartree

C1: at (-0.712, -0.271, 4.306); force (0.0003, 0.0002, 0.0007)
C2: at (-0.314, -0.726, 1.552); force (-0.0002, -0.0003, -0.0007)
C3: at (1.834, -0.276, 0.308); force (0.0001, 0.0006, 0.0005)
S4: at (2.076, -0.880, -3.005); force (0.0012, -0.0031, 0.0021)
C5: at (5.193, 0.418, -3.332); force (0.0424, -0.0377, 0.0372)
O6: at (0.326, 0.876, -4.323); force (0.0012, 0.0009, -0.0001)
S7: at (-2.948, -2.159, -0.080); force (0.0002, 0.0004, -0.0006)
C8: at (-4.592, 0.745, -0.725); force (0.0001, -0.0002, 0.0006)
O9: at (-4.406, -3.526, 1.877); force (-0.0003, -0.0003, 0.0005)
H10: at (-1.273, -2.023, 5.227); force (0.0000, 0.0002, -0.0001)
H11: at (1.007, 0.457, 5.168); force (-0.0002, -0.0001, -0.0002)
H12: at (-2.240, 1.079, 4.611); force (0.0001, -0.0001, -0.0001)
H13: at (3.455, 0.547, 1.252); force (-0.0001, -0.0002, -0.0003)
H14: at (5.674, 0.294, -5.323); force (0.0027, -0.0021, 0.0010)
H15: at (6.769, -0.929, -1.992); force (-0.0495, 0.0424, -0.0424)
H16: at (5.173, 2.381, -2.722); force (0.0023, -0.0007, 0.0024)
H17: at (-4.892, 1.763, 1.036); force (-0.0001, -0.0001, -0.0002)
H18: at (-6.397, 0.189, -1.534); force (-0.0001, 0.0000, -0.0002)
H19: at (-3.476, 1.817, -2.075); force (0.0001, 0.0002, -0.0001)

NC(=O)c1ccnc(F)n1

Energy above the relaxed shape: 0.0157 hartree

N1: at (1.403, -4.462, 1.084); force (-0.0001, 0.0005, -0.0011)
C2: at (1.020, -2.986, -0.951); force (0.0003, -0.0018, 0.0010)
O3: at (1.331, -3.631, -3.135); force (0.0000, 0.0003, -0.0006)
C4: at (0.135, -0.351, -0.325); force (0.0010, -0.0050, 0.0206)
C5: at (-0.343, 1.356, -2.247); force (-0.0054, 0.0168, -0.0052)
C6: at (-1.155, 3.735, -1.509); force (0.0031, -0.0061, -0.0266)
N7: at (-1.464, 4.373, 0.915); force (-0.0222, 0.0753, -0.0603)
C8: at (-0.982, 2.710, 2.410); force (0.0335, -0.1168, 0.1170)
F9: at (-1.235, 3.163, 4.943); force (-0.0009, 0.0058, -0.0249)
N10: at (-0.161, 0.241, 2.115); force (-0.0094, 0.0308, -0.0197)
H11: at (1.979, -6.247, 0.827); force (0.0002, -0.0002, 0.0000)
H12: at (1.089, -3.764, 2.820); force (-0.0001, 0.0003, 0.0006)
H13: at (-0.086, 0.817, -4.194); force (-0.0002, 0.0007, -0.0001)
H14: at (-1.579, 5.190, -2.879); force (0.0004, -0.0008, -0.0006)

C=CC[C@H](Cl)CCS(C)(=O)=O

Energy above the relaxed shape: 0.0634 hartree

C1: at (-5.370, 0.080, -2.917); force (0.0241, 0.0549, 0.0316)
C2: at (-4.712, 0.791, -0.481); force (0.0117, -0.0067, -0.0801)
C3: at (-3.148, 3.043, 0.093); force (-0.1056, 0.0905, -0.0346)
C4: at (-0.792, 2.660, 1.193); force (0.0965, -0.0500, 0.0679)
Cl5: at (0.663, 5.562, 2.492); force (-0.0091, -0.0111, -0.0123)
C6: at (1.154, 1.263, -0.479); force (-0.0095, 0.0982, -0.0400)
C7: at (3.503, 0.454, 0.661); force (0.0850, -0.0191, 0.0181)
S8: at (3.214, -2.643, 2.214); force (0.0112, 0.0205, -0.0309)
C9: at (2.983, -4.790, -0.449); force (0.0109, 0.0033, 0.0246)
O10: at (5.630, -3.103, 3.444); force (-0.0307, -0.0015, 0.0027)
O11: at (0.709, -2.547, 3.358); force (0.0250, -0.0117, 0.0067)
H12: at (-4.971, 1.440, -4.509); force (-0.0044, -0.0189, 0.0191)
H13: at (-6.366, -1.586, -3.337); force (-0.0113, -0.0181, -0.0022)
H14: at (-4.909, -0.450, 1.012); force (-0.0116, -0.0266, 0.0294)
H15: at (-3.121, 4.467, -1.613); force (0.0067, -0.0314, 0.0242)
H16: at (-4.354, 4.266, 1.470); force (0.0190, -0.0200, -0.0162)
H17: at (-0.811, 1.417, 2.931); force (-0.0129, 0.0169, -0.0151)
H18: at (1.654, 2.844, -1.948); force (-0.0044, -0.0273, 0.0199)
H19: at (0.228, -0.061, -1.612); force (-0.0157, -0.0284, -0.0118)
H20: at (5.277, 0.330, -0.828); force (-0.0466, -0.0001, 0.0385)
H21: at (4.240, 1.667, 2.318); force (-0.0146, -0.0143, -0.0277)
H22: at (1.382, -4.099, -1.499); force (-0.0051, -0.0056, -0.0064)
H23: at (2.673, -6.650, 0.450); force (0.0000, 0.0085, -0.0106)
H24: at (4.766, -4.696, -1.512); force (-0.0087, -0.0022, 0.0050)

N#CCC[SiH2]c1ccc(C(F)(F)F)cc1

Energy above the relaxed shape: 0.0713 hartree

N1: at (-5.138, 2.841, 4.457); force (-0.0957, -0.0497, 0.0436)
C2: at (-3.404, 3.704, 3.646); force (0.0882, 0.0548, -0.0383)
C3: at (-1.099, 4.806, 2.673); force (0.0363, -0.0553, 0.0338)
C4: at (1.347, 3.703, 4.223); force (-0.0118, 0.0387, -0.0396)
Si5: at (1.748, 0.262, 4.152); force (-0.0230, -0.0121, 0.0495)
C6: at (0.996, -0.874, 1.042); force (-0.0671, -0.0464, -0.0454)
C7: at (2.721, -1.244, -0.926); force (0.0704, 0.0553, 0.0645)
C8: at (2.198, -1.959, -3.279); force (0.0567, -0.0109, -0.0604)
C9: at (-0.115, -2.713, -3.899); force (-0.0655, -0.0236, -0.0060)
C10: at (-0.782, -3.680, -6.460); force (-0.0097, 0.0793, -0.0175)
F11: at (-2.654, -5.215, -6.516); force (-0.0251, -0.0267, 0.0015)
F12: at (1.109, -4.600, -7.682); force (0.0258, -0.0157, -0.0160)
F13: at (-1.620, -1.510, -7.948); force (0.0137, -0.0325, 0.0219)
C14: at (-2.067, -2.690, -2.152); force (-0.0191, 0.0244, 0.0655)
C15: at (-1.667, -1.736, 0.438); force (0.1246, -0.0008, -0.1053)
H16: at (-1.011, 6.746, 2.704); force (-0.0064, 0.0445, 0.0063)
H17: at (-0.905, 4.228, 0.791); force (0.0028, -0.0091, -0.0302)
H18: at (3.018, 4.599, 3.272); force (-0.0122, -0.0082, 0.0062)
H19: at (1.297, 4.528, 6.063); force (-0.0007, 0.0012, 0.0163)
H20: at (4.325, -0.297, 4.934); force (0.0077, -0.0032, -0.0006)
H21: at (-0.134, -0.936, 6.195); force (0.0201, 0.0110, -0.0245)
H22: at (4.804, -0.570, -0.556); force (-0.0410, -0.0166, -0.0054)
H23: at (3.710, -2.068, -4.780); force (-0.0165, 0.0028, 0.0225)
H24: at (-4.004, -3.233, -2.660); force (0.0127, -0.0009, 0.0009)
H25: at (-2.909, -1.754, 1.825); force (-0.0653, -0.0001, 0.0568)

C[Si](C)(C)c1cc(C=O)[nH]n1

Energy above the relaxed shape: 0.3239 hartree

C1: at (2.897, 3.710, 2.504); force (0.0600, -0.0340, -0.0781)
Si2: at (1.008, 2.296, -0.516); force (0.0006, -0.0039, 0.1107)
C3: at (-1.327, 4.599, -1.251); force (-0.2155, -0.2392, 0.0088)
C4: at (3.177, 1.810, -2.908); force (0.0117, 0.0319, -0.1426)
C5: at (-0.326, -0.750, 0.619); force (-0.0577, -0.0480, 0.0071)
C6: at (-2.198, -2.488, -0.889); force (0.1143, -0.0057, 0.1912)
C7: at (-2.265, -4.582, 0.875); force (-0.0288, -0.0097, -0.0627)
C8: at (-3.795, -7.046, 0.352); force (0.0765, 0.0240, 0.1538)
O9: at (-3.923, -8.601, 2.206); force (-0.0111, 0.0327, -0.0783)
N10: at (-0.728, -3.905, 3.059); force (-0.2420, -0.4720, -0.0567)
N11: at (-0.063, -2.004, 3.185); force (0.1875, 0.4697, -0.0406)
H12: at (4.520, 2.085, 2.779); force (-0.0389, 0.0416, -0.0008)
H13: at (1.759, 3.837, 4.178); force (0.0012, 0.0142, 0.0058)
H14: at (4.049, 5.446, 1.487); force (-0.0329, -0.0345, 0.0418)
H15: at (-0.483, 6.027, -1.307); force (0.1166, 0.2329, -0.0385)
H16: at (-2.752, 4.816, 0.390); force (0.0260, -0.0072, -0.0197)
H17: at (-2.816, 3.682, -2.859); force (0.0480, 0.0417, 0.0311)
H18: at (4.198, 3.703, -3.742); force (-0.0260, -0.0447, 0.0240)
H19: at (2.174, 0.916, -4.911); force (0.0179, 0.0291, 0.0539)
H20: at (4.552, 0.435, -2.763); force (0.0337, -0.0258, 0.0166)
H21: at (-2.674, -2.116, -2.641); force (-0.0301, 0.0089, -0.0831)
H22: at (-4.387, -6.942, -1.493); force (-0.0307, -0.0210, -0.0450)
H23: at (-1.147, -5.247, 4.456); force (0.0198, 0.0192, 0.0014)

CO/C=C/C=C\C=C\N(C)C

Energy above the relaxed shape: 0.3955 hartree

C1: at (-1.795, 7.863, 0.597); force (-0.1288, 0.0783, -0.0345)
O2: at (-3.357, 7.464, 2.762); force (0.0158, -0.0639, -0.0016)
C3: at (-3.473, 4.642, 3.472); force (-0.1922, 0.4157, 0.1784)
C4: at (-2.527, 3.020, 2.525); force (0.2017, -0.2583, -0.2192)
C5: at (-2.741, 0.603, 3.251); force (-0.1104, -0.0142, 0.1727)
C6: at (-2.065, -1.582, 2.734); force (0.0976, -0.0651, -0.1438)
C7: at (-0.473, -1.847, 0.334); force (0.0614, -0.0190, -0.0970)
C8: at (0.498, -4.257, -0.803); force (-0.0251, 0.0893, 0.0563)
N9: at (2.127, -4.574, -2.778); force (-0.1004, 0.0403, -0.0116)
C10: at (2.364, -2.449, -4.348); force (0.2416, -0.0772, 0.0138)
C11: at (3.836, -6.460, -2.892); force (0.0361, -0.0907, 0.1236)
H12: at (-1.841, 10.053, 0.039); force (-0.0161, -0.0382, 0.0179)
H13: at (0.003, 7.871, 0.839); force (0.1212, -0.0305, 0.0224)
H14: at (-2.562, 7.046, -1.147); force (0.0086, -0.0106, 0.0079)
H15: at (-4.585, 4.576, 5.071); force (-0.0250, 0.0024, 0.0297)
H16: at (-1.354, 3.510, 1.026); force (0.0234, -0.0036, -0.0332)
H17: at (-4.202, 0.230, 5.567); force (0.0379, 0.0235, -0.0634)
H18: at (-2.130, -3.439, 3.207); force (-0.0252, -0.0429, 0.0469)
H19: at (0.241, -0.095, -1.150); force (-0.0300, -0.0415, 0.0563)
H20: at (0.200, -5.798, 0.370); force (-0.0036, -0.0365, 0.0148)
H21: at (3.919, -3.056, -5.993); force (-0.0567, 0.0214, 0.0310)
H22: at (4.116, -1.295, -3.011); force (-0.0334, -0.0122, -0.0336)
H23: at (1.360, -0.967, -4.538); force (-0.0985, 0.0824, -0.0216)
H24: at (2.933, -8.392, -1.712); force (0.0192, 0.0515, -0.0401)
H25: at (4.398, -7.111, -4.705); force (0.0110, 0.0032, -0.0127)
H26: at (5.551, -6.133, -1.164); force (-0.0299, -0.0034, -0.0594)

O=C1NC(=O)[C@H](B(O)O)[C@H]1Br

Energy above the relaxed shape: 0.2113 hartree

O1: at (5.438, 2.633, 1.456); force (-0.0107, 0.0312, -0.0284)
C2: at (3.543, 2.089, 0.390); force (-0.0809, -0.1168, 0.0005)
N3: at (1.838, 2.490, -1.760); force (0.1732, 0.1743, -0.0128)
C4: at (0.135, 0.924, -2.323); force (-0.1095, -0.0346, -0.0983)
O5: at (-1.113, 1.049, -4.341); force (0.0217, -0.0048, 0.0398)
C6: at (-0.179, -0.909, -0.320); force (-0.0774, -0.0361, -0.0643)
B7: at (-2.778, -0.873, 0.905); force (-0.1423, 0.0439, 0.0376)
O8: at (-3.429, -1.059, 3.625); force (0.3809, 0.0025, -0.1346)
O9: at (-5.285, -0.056, -0.772); force (0.0763, -0.0389, 0.0828)
C10: at (1.850, -0.488, 1.138); force (0.1442, -0.0057, 0.1371)
Br11: at (4.211, -3.629, 1.538); force (-0.0084, 0.0199, -0.0121)
H12: at (2.536, 3.891, -3.141); force (-0.0319, -0.0388, 0.0329)
H13: at (-0.279, -2.696, -1.326); force (0.0062, -0.0101, -0.0017)
H14: at (-4.888, -1.090, 3.846); force (-0.3480, -0.0041, 0.0491)
H15: at (-4.579, 0.337, -2.346); force (0.0095, 0.0061, -0.0325)
H16: at (1.486, -0.522, 3.147); force (-0.0029, 0.0119, 0.0048)